Enthalpies of homolysis of C#Cc1cc(NC(C)=O)n[nH]1, calculated (isolated molecules, 298.15 K, ±2 kJ/mol):

bond,radicals formed,enthalpy of homolysis (kJ/mol)
C-C,[C]#C + CC(=O)Nc1c[c][nH]n1,612
C-H,[C]#Cc1cc(NC(C)=O)n[nH]1 + hydrogen atom ([H]),537
C-H,C#Cc1[c]c(NC(C)=O)n[nH]1 + hydrogen atom ([H]),513
C-N,C#Cc1c[c]n[nH]1 + CC([NH])=O,488
N-H,C#Cc1cc([N]C(C)=O)n[nH]1 + hydrogen atom ([H]),415
C-H,C#Cc1cc(NC([CH2])=O)n[nH]1 + hydrogen atom ([H]),410
N-H,C#CC1=CC(NC(C)=O)=N[N]1 + hydrogen atom ([H]),405
C-C,C#Cc1cc(N[C]=O)n[nH]1 + methyl radical ([CH3]),373
C-N,C#Cc1cc([NH])n[nH]1 + acetyl radical (C[C]=O),355